Bond dissociation enthalpies (calculated, gas phase, 298.15 K, some bonds left out, from a machine-learned potential, ±2 kJ/mol)

**C#Cc1cnc(-c2ccccc2)cn1**

bond	radicals formed	bond dissociation enthalpy (kJ/mol)
C-H	C#Cc1cnc(-c2ccccc2)[c]n1 + hydrogen atom, [H]	441
C-H	C#Cc1[c]nc(-c2ccccc2)cn1 + hydrogen atom, [H]	450
C-H	C#Cc1cnc(-c2[c]cccc2)cn1 + hydrogen atom, [H]	467
C-H	C#Cc1cnc(-c2c[c]ccc2)cn1 + hydrogen atom, [H]	472
C-H	C#Cc1cnc(-c2cc[c]cc2)cn1 + hydrogen atom, [H]	473
C-C	C#Cc1cn[c]cn1 + phenyl radical, [c]1ccccc1	482
C-H	[C]#Cc1cnc(-c2ccccc2)cn1 + hydrogen atom, [H]	552
C-C	[C]#C + [c]1cnc(-c2ccccc2)cn1	560

**CC1CCC(C(C)(C)C)C1**

bond	radicals formed	bond dissociation enthalpy (kJ/mol)
C-C	CC1C[CH]CC1 + tert-butyl radical, C[C](C)C	343
C-C	methyl radical, [CH3] + CC(C)(C)C1C[CH]CC1	362
C-C	C[C](C)C1CCC(C)C1 + methyl radical, [CH3]	363
C-H	CC1CC[C](C(C)(C)C)C1 + hydrogen atom, [H]	395
C-H	C[C]1CCC(C(C)(C)C)C1 + hydrogen atom, [H]	397
C-H	CC1C[CH]C(C(C)(C)C)C1 + hydrogen atom, [H]	401
C-H	CC1[CH]C(C(C)(C)C)CC1 + hydrogen atom, [H]	403
C-H	CC1[CH]CC(C(C)(C)C)C1 + hydrogen atom, [H]	408
C-H	[CH2]C1CCC(C(C)(C)C)C1 + hydrogen atom, [H]	424
C-H	[CH2]C(C)(C)C1CCC(C)C1 + hydrogen atom, [H]	425

**COc1cc(OC(C)=O)nc([N+](=O)[O-])n1**

bond	radicals formed	bond dissociation enthalpy (kJ/mol)
C-O	methyl radical, [CH3] + CC(=O)Oc1cc([O])nc([N+](=O)[O-])n1	349
C-O	COc1cc([O])nc([N+](=O)[O-])n1 + acetyl radical, C[C]=O	361
C-C	COc1cc(O[C]=O)nc([N+](=O)[O-])n1 + methyl radical, [CH3]	393
C-H	[CH2]C(=O)Oc1cc(OC)nc([N+](=O)[O-])n1 + hydrogen atom, [H]	412
C-H	[CH2]Oc1cc(OC(C)=O)nc([N+](=O)[O-])n1 + hydrogen atom, [H]	418
C-O	COc1c[c]nc([N+](=O)[O-])n1 + CC([O])=O	419
C-O	methoxy radical, C[O] + CC(=O)Oc1c[c]nc([N+](=O)[O-])n1	457
C-H	COc1[c]c(OC(C)=O)nc([N+](=O)[O-])n1 + hydrogen atom, [H]	487

**C#CCOC(C)=N**

bond	radicals formed	bond dissociation enthalpy (kJ/mol)
C-O	C#C[CH2] + CC(=N)[O]	275
C-H	C#C[CH]OC(C)=N + hydrogen atom, [H]	365
C-C	C#CCO[C]=N + methyl radical, [CH3]	401
C-H	C#CCOC([CH2])=N + hydrogen atom, [H]	403
C-O	C#CC[O] + C[C]=N	412
N-H	C#CCOC(C)=[N] + hydrogen atom, [H]	413
C-C	[C]#C + [CH2]OC(C)=N	508
C-H	[C]#CCOC(C)=N + hydrogen atom, [H]	559

**O=CCNC(=O)NCF**

bond	radicals formed	bond dissociation enthalpy (kJ/mol)
C-C	formyl radical, [CH]=O + [CH2]NC(=O)NCF	329
C-H	O=C[CH]NC(=O)NCF + hydrogen atom, [H]	332
C-N	[CH2]C=O + [NH]C(=O)NCF	360
C-H	O=[C]CNC(=O)NCF + hydrogen atom, [H]	385
C-N	O=[C]NCC=O + [NH]CF	397
C-N	[NH]CC=O + O=[C]NCF	405
C-N	[NH]C(=O)NCC=O + [CH2]F	408
C-H	O=CCNC(=O)N[CH]F + hydrogen atom, [H]	420
N-H	O=CCNC(=O)[N]CF + hydrogen atom, [H]	441
N-H	O=CC[N]C(=O)NCF + hydrogen atom, [H]	450
C-F	[CH2]NC(=O)NCC=O + fluorine atom, [F]	463

**COC(N)C(=O)NCCC#N**

bond	radicals formed	bond dissociation enthalpy (kJ/mol)
C-O	methoxy radical, C[O] + N#CCCNC(=O)[CH]N	305
C-C	[CH2]NC(=O)C(N)OC + [CH2]C#N	324
C-N	CO[CH]C(=O)NCCC#N + amino radical, [NH2]	337
C-H	CO[C](N)C(=O)NCCC#N + hydrogen atom, [H]	350
C-O	methyl radical, [CH3] + N#CCCNC(=O)C(N)[O]	351
C-C	CO[CH]N + N#CCCN[C]=O	357
C-H	COC(N)C(=O)NC[CH]C#N + hydrogen atom, [H]	399
C-H	[CH2]OC(N)C(=O)NCCC#N + hydrogen atom, [H]	408
C-H	COC(N)C(=O)N[CH]CC#N + hydrogen atom, [H]	408
C-N	COC(N)[C]=O + N#CCC[NH]	420
C-N	COC(N)C([NH])=O + [CH2]CC#N	423
N-H	COC([NH])C(=O)NCCC#N + hydrogen atom, [H]	426
N-H	COC(N)C(=O)[N]CCC#N + hydrogen atom, [H]	472
C-C	[CH2]CNC(=O)C(N)OC + [C]#N	512

**C#Cc1ccc(CO)o1**

bond	radicals formed	bond dissociation enthalpy (kJ/mol)
C-O	C#Cc1ccc([CH2])o1 + hydroxyl radical, [OH]	320
C-H	C#Cc1ccc([CH]O)o1 + hydrogen atom, [H]	333
O-H	C#Cc1ccc(C[O])o1 + hydrogen atom, [H]	444
C-C	C#Cc1cc[c]o1 + [CH2]O	452
C-H	C#Cc1c[c]c(CO)o1 + hydrogen atom, [H]	503
C-H	C#Cc1[c]cc(CO)o1 + hydrogen atom, [H]	504
C-H	[C]#Cc1ccc(CO)o1 + hydrogen atom, [H]	521
C-C	[C]#C + OCc1cc[c]o1	614

**O=C(OC[N+](=O)[O-])c1cccc(C(F)(F)F)c1**

bond	radicals formed	bond dissociation enthalpy (kJ/mol)
C-N	[CH2]OC(=O)c1cccc(C(F)(F)F)c1 + O=[N+][O-]	243
C-O	[O]C(=O)c1cccc(C(F)(F)F)c1 + [CH2][N+](=O)[O-]	367
C-O	O=[C]c1cccc(C(F)(F)F)c1 + [O]C[N+](=O)[O-]	416
C-H	O=C(O[CH][N+](=O)[O-])c1cccc(C(F)(F)F)c1 + hydrogen atom, [H]	419
C-C	O=C(OC[N+](=O)[O-])c1c[c]ccc1 + F[C](F)F	459
C-C	O=[C]OC[N+](=O)[O-] + FC(F)(F)c1c[c]ccc1	463
C-H	O=C(OC[N+](=O)[O-])c1c[c]cc(C(F)(F)F)c1 + hydrogen atom, [H]	477
C-H	O=C(OC[N+](=O)[O-])c1cc[c]c(C(F)(F)F)c1 + hydrogen atom, [H]	479
C-H	O=C(OC[N+](=O)[O-])c1[c]ccc(C(F)(F)F)c1 + hydrogen atom, [H]	479
C-H	O=C(OC[N+](=O)[O-])c1[c]c(C(F)(F)F)ccc1 + hydrogen atom, [H]	482
C-F	O=C(OC[N+](=O)[O-])c1cccc([C](F)F)c1 + fluorine atom, [F]	498